**Conformers of COC(=O)O[C@@H]1NC[C@@H](C=O)[C@@H]2CC[C@H](C)[C@@H]21 (calculated, isolated molecules, atoms numbered as in the SMILES, hydrogens last, machine-learned potential, ±0.4 kJ/mol)**

conformer	shape	ΔE (kJ/mol)
1	C1-O2-C3-O4 0°; O2-C3-O5-C6 -180°; C3-O5-C6-N7 -70°; C8-C9-C10-O11 137°; O5 on C6 axial; C10 on C9 axial; C13 on C12 axial; C15 on C17 equatorial	0.00
2	C1-O2-C3-O4 1°; O2-C3-O5-C6 0°; C3-O5-C6-N7 -74°; C8-C9-C10-O11 -24°; O5 on C6 axial; C10 on C9 axial; C13 on C12 axial; C15 on C17 equatorial	20.22
3	C1-O2-C3-O4 -1°; O2-C3-O5-C6 172°; C3-O5-C6-N7 -86°; C8-C9-C10-O11 116°; O5 on C6 axial; C10 on C9 axial; C13 on C12 axial; C15 on C17 equatorial	22.01
4	C1-O2-C3-O4 -1°; O2-C3-O5-C6 172°; C3-O5-C6-N7 -75°; C8-C9-C10-O11 122°	23.36
5	C1-O2-C3-O4 1°; O2-C3-O5-C6 -177°; C3-O5-C6-N7 -71°; C8-C9-C10-O11 116°; O5 on C6 equatorial; C10 on C9 equatorial; C13 on C12 equatorial; C15 on C17 axial; hydrogen bond N7-H···O4 2.28 Å	25.96